**Reaction thermochemistry (calculated, gas phase, 298.15 K, ±0.6 kcal/mol)**

reaction	reaction enthalpy (kcal/mol)	ΔG (kcal/mol)
SC1COC2OCCC12 + chlorine, ClCl -> SC1C(Cl)OC2OCCC21 + hydrogen chloride, Cl	-34.2	-33.3
CN(C)CSC[N+](=O)[O-] + hydrogen peroxide, OO -> CN(C)CS(=O)C[N+](=O)[O-] + water, O	-45.9	-44.5
N#CCBCS + water, O -> NC(=O)CBCS	-21.2	-8.9
CCN=CCCl + chlorine, ClCl -> CC(Cl)N=CCCl + hydrogen chloride, Cl	-32.7	-31.9
CON1CCOC(S)C1 + chlorine, ClCl -> CON1CCOC(S)C1Cl + hydrogen chloride, Cl	-30.7	-29.7
CS(=O)CN + chlorine, ClCl -> NCS(=O)CCl + hydrogen chloride, Cl	-24.9	-24.7